Conformers of O=C1OCC[C@@H]1CCO, calculated (gas phase, atoms numbered as in the SMILES, hydrogens last, ±0.4 kJ/mol):

| conformer | shape | relative energy (kJ/mol) |
| --- | --- | --- |
| 1 | C5-C6-C7-C8 173°; C6-C7-C8-O9 83°; C7-C8-O9-H19 -54°; hydrogen bond O9-H···O1 1.87 Å | 0.0 |
| 2 | C5-C6-C7-C8 -164°; C6-C7-C8-O9 -47°; C7-C8-O9-H19 82°; hydrogen bond O9-H···O1 2.13 Å | 1.3 |
| 3 | C5-C6-C7-C8 153°; C6-C7-C8-O9 47°; C7-C8-O9-H19 29°; hydrogen bond O9-H···O1 1.97 Å | 3.0 |
| 4 | C5-C6-C7-C8 168°; C6-C7-C8-O9 -63°; C7-C8-O9-H19 170° | 5.0 |
| 5 | C5-C6-C7-C8 -51°; C6-C7-C8-O9 -51°; C7-C8-O9-H19 -56° | 6.9 |